Computed conformers (gas phase, atoms numbered as in the SMILES, hydrogens last, ±0.4 kJ/mol)

C#C[C@@H](OCC)[C@H](O)N(C(C)=O)c1c(C(C)C)n[nH]c1C#CNO:

{"conformer": "1", "shape": "C2-C3-O4-C5 -69°; C3-O4-C5-C6 180°; C2-C3-C7-O8 -73°; C3-C7-O8-H33 -38°; C3-C7-N9-C10 -78°; hydrogen bond O8-H···O4 2.08 Å", "energy_above_the_lowest_kj_per_mol": 0.00}
{"conformer": "2", "shape": "C2-C3-O4-C5 -61°; C3-O4-C5-C6 -167°; C2-C3-C7-O8 -68°; C3-C7-O8-H33 -41°; C3-C7-N9-C10 -65°; hydrogen bond O8-H···O4 2.16 Å", "energy_above_the_lowest_kj_per_mol": 19.84}
{"conformer": "3", "shape": "C2-C3-O4-C5 48°; C3-O4-C5-C6 179°; C2-C3-C7-O8 -171°; C3-C7-O8-H33 29°; C3-C7-N9-C10 -157°; hydrogen bond O8-H···O4 2.05 Å", "energy_above_the_lowest_kj_per_mol": 20.44}
{"conformer": "4", "shape": "C2-C3-O4-C5 -66°; C3-O4-C5-C6 -178°; C2-C3-C7-O8 -179°; C3-C7-O8-H33 46°; C3-C7-N9-C10 65°; hydrogen bond O8-H···O4 2.15 Å", "energy_above_the_lowest_kj_per_mol": 23.56}
{"conformer": "5", "shape": "C2-C3-O4-C5 -138°; C3-O4-C5-C6 178°; C2-C3-C7-O8 -176°; C3-C7-O8-H33 -78°; C3-C7-N9-C10 -117°", "energy_above_the_lowest_kj_per_mol": 26.93}

C#C[C@@H](OCC)c1c(C#N)ccc(O)c1NC(C)=O:

{"conformer": "1", "shape": "C2-C3-O4-C5 -71°; C3-O4-C5-C6 -180°; C2-C3-C7-C8 115°; C12-C13-O14-H29 -149°; C13-C15-N16-C17 -45°; hydrogen bond O14-H···O19 1.64 Å; hydrogen bond N16-H···O4 1.95 Å", "energy_above_the_lowest_kj_per_mol": 0.00}
{"conformer": "2", "shape": "C2-C3-O4-C5 -71°; C3-O4-C5-C6 178°; C2-C3-C7-C8 114°; C12-C13-O14-H29 -149°; C13-C15-N16-C17 -44°; hydrogen bond O14-H···O19 1.64 Å; hydrogen bond N16-H···O4 1.94 Å", "energy_above_the_lowest_kj_per_mol": 0.02}
{"conformer": "3", "shape": "C2-C3-O4-C5 -166°; C3-O4-C5-C6 -179°; C2-C3-C7-C8 117°; C12-C13-O14-H29 -149°; C13-C15-N16-C17 -46°; hydrogen bond O14-H···O19 1.64 Å; hydrogen bond N16-H···O4 1.97 Å", "energy_above_the_lowest_kj_per_mol": 0.32}
{"conformer": "4", "shape": "C2-C3-O4-C5 -146°; C3-O4-C5-C6 -73°; C2-C3-C7-C8 113°; C12-C13-O14-H29 -149°; C13-C15-N16-C17 -47°; hydrogen bond O14-H···O19 1.65 Å; hydrogen bond N16-H···O4 1.94 Å", "energy_above_the_lowest_kj_per_mol": 6.90}
{"conformer": "5", "shape": "C2-C3-O4-C5 -164°; C3-O4-C5-C6 -94°; C2-C3-C7-C8 116°; C12-C13-O14-H29 147°; C13-C15-N16-C17 48°; hydrogen bond O14-H···O19 1.65 Å", "energy_above_the_lowest_kj_per_mol": 13.96}

C#C[C@@H](Oc1cccnn1)c1cc(Cl)cc(C#CC(N)=O)c1N:

{"conformer": "1", "shape": "C2-C3-O4-C5 -159°; C3-O4-C5-C6 -177°; C2-C3-C11-C12 -49°; C18-C19-N20-H31 5°; C16-C22-N23-H33 -141°; hydrogen bond N23-H···N10 2.06 Å", "energy_above_the_lowest_kj_per_mol": 0.00}
{"conformer": "2", "shape": "C2-C3-O4-C5 -157°; C3-O4-C5-C6 -177°; C2-C3-C11-C12 -49°; C18-C19-N20-H31 -13°; C16-C22-N23-H33 -12°; hydrogen bond N23-H···N10 2.04 Å", "energy_above_the_lowest_kj_per_mol": 2.84}
{"conformer": "3", "shape": "C2-C3-O4-C5 -162°; C3-O4-C5-C6 -172°; C2-C3-C11-C12 117°; C18-C19-N20-H31 -177°; C16-C22-N23-H33 13°", "energy_above_the_lowest_kj_per_mol": 7.08}

C#C[C@@](Oc1nnn(C(F)(F)F)n1)(C(=O)Br)C(=O)c1nnsc1C:

{"conformer": "1", "shape": "C2-C3-O4-C5 175°; C3-O4-C5-N6 172°; N7-N8-C9-F10 123°; C2-C3-C14-O15 111°; C2-C3-C17-O18 118°", "energy_above_the_lowest_kj_per_mol": 0.00}
{"conformer": "2", "shape": "C2-C3-O4-C5 -64°; C3-O4-C5-N6 -24°; N7-N8-C9-F10 9°; C2-C3-C14-O15 91°; C2-C3-C17-O18 -12°", "energy_above_the_lowest_kj_per_mol": 0.13}
{"conformer": "3", "shape": "C2-C3-O4-C5 -59°; C3-O4-C5-N6 -6°; N7-N8-C9-F10 -129°; C2-C3-C14-O15 130°; C2-C3-C17-O18 131°", "energy_above_the_lowest_kj_per_mol": 0.25}
{"conformer": "4", "shape": "C2-C3-O4-C5 -58°; C3-O4-C5-N6 177°; N7-N8-C9-F10 133°; C2-C3-C14-O15 134°; C2-C3-C17-O18 128°", "energy_above_the_lowest_kj_per_mol": 0.63}
{"conformer": "5", "shape": "C2-C3-O4-C5 58°; C3-O4-C5-N6 9°; N7-N8-C9-F10 123°; C2-C3-C14-O15 -143°; C2-C3-C17-O18 -119°", "energy_above_the_lowest_kj_per_mol": 3.44}

C#C[C@@H](Oc1nsnc1NC(=O)c1nnn[nH]1)[C@H](O)Br:

{"conformer": "1", "shape": "C2-C3-O4-C5 -99°; C3-O4-C5-N6 14°; N8-C9-N10-C11 -133°; C9-N10-C11-O12 -3°; N10-C11-C13-N14 -1°; hydrogen bond O19-H···O12 1.92 Å", "energy_above_the_lowest_kj_per_mol": 0.00}
{"conformer": "2", "shape": "C2-C3-O4-C5 -82°; C3-O4-C5-N6 0°; N8-C9-N10-C11 3°; C9-N10-C11-O12 0°; N10-C11-C13-N14 -1°", "energy_above_the_lowest_kj_per_mol": 4.41}
{"conformer": "3", "shape": "C2-C3-O4-C5 -82°; C3-O4-C5-N6 -2°; N8-C9-N10-C11 3°; C9-N10-C11-O12 -1°; N10-C11-C13-N14 0°", "energy_above_the_lowest_kj_per_mol": 10.38}
{"conformer": "4", "shape": "C2-C3-O4-C5 64°; C3-O4-C5-N6 8°; N8-C9-N10-C11 3°; C9-N10-C11-O12 0°; N10-C11-C13-N14 1°", "energy_above_the_lowest_kj_per_mol": 10.95}
{"conformer": "5", "shape": "C2-C3-O4-C5 -7°; C3-O4-C5-N6 -82°; N8-C9-N10-C11 -13°; C9-N10-C11-O12 -4°; N10-C11-C13-N14 -3°; hydrogen bond N10-H···O19 1.87 Å", "energy_above_the_lowest_kj_per_mol": 12.06}

C#C[C@@H](P(C)C)[C@@](C)(CCl)[C@@H]1CO[C@](CCO)([C@@H](C)P(C)C)C1:

{"conformer": "1", "shape": "C2-C3-P4-C5 38°; C2-C3-C7-C8 -68°; C3-C7-C9-Cl10 61°; C3-C7-C11-C12 -160°; O13-C14-C15-C16 -47°; hydrogen bond O17-H···O13 1.94 Å", "energy_above_the_lowest_kj_per_mol": 0.00}
{"conformer": "2", "shape": "C2-C3-P4-C5 -63°; C2-C3-C7-C8 -69°; C3-C7-C9-Cl10 61°; C3-C7-C11-C12 -161°; O13-C14-C15-C16 -60°", "energy_above_the_lowest_kj_per_mol": 11.56}
{"conformer": "3", "shape": "C2-C3-P4-C5 34°; C2-C3-C7-C8 -69°; C3-C7-C9-Cl10 60°; C3-C7-C11-C12 -158°; O13-C14-C15-C16 59°", "energy_above_the_lowest_kj_per_mol": 15.55}
{"conformer": "4", "shape": "C2-C3-P4-C5 36°; C2-C3-C7-C8 -74°; C3-C7-C9-Cl10 61°; C3-C7-C11-C12 -167°; O13-C14-C15-C16 -54°", "energy_above_the_lowest_kj_per_mol": 16.31}
{"conformer": "5", "shape": "C2-C3-P4-C5 -50°; C2-C3-C7-C8 70°; C3-C7-C9-Cl10 -157°; C3-C7-C11-C12 -55°; O13-C14-C15-C16 60°; hydrogen bond O17-H···O13 1.93 Å", "energy_above_the_lowest_kj_per_mol": 18.95}